Bond dissociation enthalpies, calculated (isolated molecules, 298.15 K, some bonds left out, from a machine-learned potential, ±2 kJ/mol):

C=C(C)COC(=O)OCc1ccc(C#N)cc1

bond	radicals formed	bond dissociation enthalpy (kJ/mol)
C-C	C=[C]COC(=O)OCc1ccc(C#N)cc1 + methyl radical ([CH3])	424.0
C-C	C=[C]C + [CH2]OC(=O)OCc1ccc(C#N)cc1	412.8
C-O	[CH2]C(=C)C + N#Cc1ccc(COC([O])=O)cc1	322.7
C-O	C=C(C)C[O] + N#Cc1ccc(CO[C]=O)cc1	430.1
C-O	C=C(C)CO[C]=O + N#Cc1ccc(C[O])cc1	427.1
C-O	C=C(C)COC([O])=O + [CH2]c1ccc(C#N)cc1	317.4
C-C	[CH2]OC(=O)OCC(=C)C + N#Cc1cc[c]cc1	430.0
C-C	C=C(C)COC(=O)OCc1cc[c]cc1 + [C]#N	558.9
C-H	[CH]=C(C)COC(=O)OCc1ccc(C#N)cc1 + hydrogen atom ([H])	470.1
C-H	[CH2]C(=C)COC(=O)OCc1ccc(C#N)cc1 + hydrogen atom ([H])	374.1
C-H	C=C(C)[CH]OC(=O)OCc1ccc(C#N)cc1 + hydrogen atom ([H])	358.6
C-H	C=C(C)COC(=O)O[CH]c1ccc(C#N)cc1 + hydrogen atom ([H])	358.1
C-H	C=C(C)COC(=O)OCc1[c]cc(C#N)cc1 + hydrogen atom ([H])	475.7
C-H	C=C(C)COC(=O)OCc1c[c]c(C#N)cc1 + hydrogen atom ([H])	479.4

CC(C)(C)C1CCC(=O)C(C2CC2)C1

bond	radicals formed	bond dissociation enthalpy (kJ/mol)
C-C	methyl radical ([CH3]) + C[C](C)C1CCC(=O)C(C2CC2)C1	361.1
C-C	tert-butyl radical (C[C](C)C) + O=C1CC[CH]CC1C1CC1	349.2
C-C	CC(C)(C)C1C[CH]C(=O)CC1 + [CH]1CC1	374.2
C-H	[CH2]C(C)(C)C1CCC(=O)C(C2CC2)C1 + hydrogen atom ([H])	425.1
C-H	CC(C)(C)[C]1CCC(=O)C(C2CC2)C1 + hydrogen atom ([H])	407.3
C-H	CC(C)(C)C1[CH]CC(=O)C(C2CC2)C1 + hydrogen atom ([H])	410.0
C-H	CC(C)(C)C1C[CH]C(=O)C(C2CC2)C1 + hydrogen atom ([H])	383.1
C-H	CC(C)(C)C1CCC(=O)[C](C2CC2)C1 + hydrogen atom ([H])	355.7
C-H	CC(C)(C)C1CCC(=O)C([C]2CC2)C1 + hydrogen atom ([H])	444.4
C-H	CC(C)(C)C1CCC(=O)C(C2[CH]C2)C1 + hydrogen atom ([H])	455.2
C-H	CC(C)(C)C1[CH]C(C2CC2)C(=O)CC1 + hydrogen atom ([H])	410.9

O=CC1CCC(c2ccc(F)cc2)C1

bond	radicals formed	bond dissociation enthalpy (kJ/mol)
C-C	formyl radical ([CH]=O) + Fc1ccc(C2C[CH]CC2)cc1	340.2
C-C	O=CC1C[CH]CC1 + Fc1cc[c]cc1	423.7
C-F	O=CC1CCC(c2cc[c]cc2)C1 + fluorine atom ([F])	530.1
C-H	O=[C]C1CCC(c2ccc(F)cc2)C1 + hydrogen atom ([H])	374.7
C-H	O=C[C]1CCC(c2ccc(F)cc2)C1 + hydrogen atom ([H])	363.7
C-H	O=CC1[CH]CC(c2ccc(F)cc2)C1 + hydrogen atom ([H])	406.4
C-H	O=CC1C[CH]C(c2ccc(F)cc2)C1 + hydrogen atom ([H])	407.6
C-H	O=CC1CC[C](c2ccc(F)cc2)C1 + hydrogen atom ([H])	354.2
C-H	O=CC1CCC(c2[c]cc(F)cc2)C1 + hydrogen atom ([H])	471.6
C-H	O=CC1CCC(c2c[c]c(F)cc2)C1 + hydrogen atom ([H])	480.6
C-H	O=CC1[CH]C(c2ccc(F)cc2)CC1 + hydrogen atom ([H])	405.4

CC(C)(C)CNC(=O)c1cccc(C(N)=O)c1

bond	radicals formed	bond dissociation enthalpy (kJ/mol)
C-C	methyl radical ([CH3]) + C[C](C)CNC(=O)c1cccc(C(N)=O)c1	369.7
C-C	tert-butyl radical (C[C](C)C) + [CH2]NC(=O)c1cccc(C(N)=O)c1	339.8
C-N	[CH2]C(C)(C)C + [NH]C(=O)c1cccc(C(N)=O)c1	404.5
C-N	CC(C)(C)C[NH] + NC(=O)c1cccc([C]=O)c1	406.7
C-C	CC(C)(C)CN[C]=O + NC(=O)c1c[c]ccc1	426.2
C-C	CC(C)(C)CNC(=O)c1c[c]ccc1 + N[C]=O	423.2
C-N	CC(C)(C)CNC(=O)c1cccc([C]=O)c1 + amino radical ([NH2])	413.0
C-H	[CH2]C(C)(C)CNC(=O)c1cccc(C(N)=O)c1 + hydrogen atom ([H])	427.2
C-H	CC(C)(C)[CH]NC(=O)c1cccc(C(N)=O)c1 + hydrogen atom ([H])	392.9
N-H	CC(C)(C)C[N]C(=O)c1cccc(C(N)=O)c1 + hydrogen atom ([H])	443.0
C-H	CC(C)(C)CNC(=O)c1[c]ccc(C(N)=O)c1 + hydrogen atom ([H])	463.9
C-H	CC(C)(C)CNC(=O)c1c[c]cc(C(N)=O)c1 + hydrogen atom ([H])	472.7
C-H	CC(C)(C)CNC(=O)c1cc[c]c(C(N)=O)c1 + hydrogen atom ([H])	464.5
N-H	CC(C)(C)CNC(=O)c1cccc(C([NH])=O)c1 + hydrogen atom ([H])	463.3
C-H	CC(C)(C)CNC(=O)c1[c]c(C(N)=O)ccc1 + hydrogen atom ([H])	460.8

CNC(=O)C(C)N

bond	radicals formed	bond dissociation enthalpy (kJ/mol)
C-N	methyl radical ([CH3]) + CC(N)C([NH])=O	404.5
C-N	C[NH] + CC(N)[C]=O	409.2
C-C	CN[C]=O + C[CH]N	345.8
C-C	CNC(=O)[CH]N + methyl radical ([CH3])	311.3
C-N	C[CH]C(=O)NC + amino radical ([NH2])	344.8
C-H	[CH2]NC(=O)C(C)N + hydrogen atom ([H])	389.7
N-H	C[N]C(=O)C(C)N + hydrogen atom ([H])	456.3
C-H	CNC(=O)[C](C)N + hydrogen atom ([H])	357.0
C-H	[CH2]C(N)C(=O)NC + hydrogen atom ([H])	427.5
N-H	CNC(=O)C(C)[NH] + hydrogen atom ([H])	420.0

CC(=O)OC(O)C(=O)OCC(F)(F)F

bond	radicals formed	bond dissociation enthalpy (kJ/mol)
C-C	methyl radical ([CH3]) + O=[C]OC(O)C(=O)OCC(F)(F)F	402.6
C-O	acetyl radical (C[C]=O) + [O]C(O)C(=O)OCC(F)(F)F	416.3
C-O	CC([O])=O + O=C([CH]O)OCC(F)(F)F	317.3
C-O	CC(=O)O[CH]C(=O)OCC(F)(F)F + hydroxyl radical ([OH])	384.7
C-C	CC(=O)O[CH]O + O=[C]OCC(F)(F)F	371.5
C-O	CC(=O)OC(O)[C]=O + [O]CC(F)(F)F	417.3
C-O	CC(=O)OC(O)C([O])=O + [CH2]C(F)(F)F	371.4
C-F	CC(=O)OC(O)C(=O)OC[C](F)F + fluorine atom ([F])	531.1
C-H	[CH2]C(=O)OC(O)C(=O)OCC(F)(F)F + hydrogen atom ([H])	410.9
C-H	CC(=O)O[C](O)C(=O)OCC(F)(F)F + hydrogen atom ([H])	371.7
O-H	CC(=O)OC([O])C(=O)OCC(F)(F)F + hydrogen atom ([H])	456.1
C-H	CC(=O)OC(O)C(=O)O[CH]C(F)(F)F + hydrogen atom ([H])	419.0